Isomers (calculated, gas phase, 298.15 K)

C10H19NO (±0.2 kcal/mol)

isomer	relative enthalpy (kcal/mol)
C1CCN[C@H]2OCCC[C@H]2CC1	1.1
C1CCN[C@H]2OCCC[C@@H]2CC1	0.0

C8H7N11 (±0.3 kcal/mol)

isomer	relative enthalpy (kcal/mol)
C(=C(\Nc1ccnnc1)n1ncnn1)/n1cnnn1	4.6
C(=C(/Nc1ccnnc1)n1ncnn1)/n1cnnn1	0.0

C14H17NO3 (±0.3 kcal/mol)

isomer	relative enthalpy (kcal/mol)
C=C[C@H](OC/C=C\c1ccc(OC)cc1)C(N)=O	2.0
C=C[C@H](OC/C=C/c1ccc(OC)cc1)C(N)=O	0.0

C13H20N4O3 (±0.9 kcal/mol)

isomer	relative enthalpy (kcal/mol)
C[C@H]1CC[C@H]2O[C@]3([N+](=O)[O-])[C@H](N(C)CN)C[C@H](C#N)[C@]123	89.4
O[C@H](c1nnon1)[C@H]1CC[C@H]2NC[C@@H]3CCO[C@@H]3[C@@H]2C1	65.0
NCO[C@](NN)(C(=O)N[C@@H]1CCCO1)c1ccccc1	25.9
CO[C@]1([C@@H](C)n2cnnc2C(N)=O)C[C@H](C)[C@H]1C(C)=O	17.5
C=C[C@]1(CCCO)CC[C@H](NC(=O)n2cncn2)[C@H]1O	12.2
COC(=O)c1ccc([C@H](O)N2CCC[C@@H](N)[C@H]2N)cn1	0.0

C15H20N2O2 (±0.3 kcal/mol)

isomer	relative enthalpy (kcal/mol)
CC(C)[C@H]1CCc2cccc(C(N)=O)c2[C@H]1/C=N\O	2.4
CC(C)[C@H]1CCc2cccc(C(N)=O)c2[C@@H]1/C=N\O	1.0
CC(C)[C@H]1CCc2cccc(C(N)=O)c2[C@H]1/C=N/O	0.7
CC(C)[C@H]1CCc2cccc(C(N)=O)c2[C@@H]1/C=N/O	0.0

C6H12ClNO (±0.19 kcal/mol)

isomer	relative enthalpy (kcal/mol)
C[C@H]1NCC[C@]1(Cl)CO	0.3
C[C@H]1NCC[C@@]1(Cl)CO	0.0